Calculated bond lengths and angles of O=C[C@@H]1C[C@@H]1[SiH3] (isolated molecules, atoms numbered as in the SMILES, hydrogens last)

bond,length (Å)
O1=C2,1.213
C2-C3,1.472
C3-C4,1.513
C4-C5,1.496
C5-Si6,1.871
C5-C3,1.525

angle,value (degrees)
O1-C2-C3,122.8
C2-C3-C4,116.6
C2-C3-C5,117.7
C4-C3-C5,59.0
C3-C4-C5,60.9
C4-C5-Si6,121.2
C4-C5-C3,60.1
Si6-C5-C3,123.0